## Reaction enthalpies from bond strengths, computed (isolated molecules, 298.15 K, bond dissociation enthalpies in kcal/mol, machine-learned potential, ±0.5 kcal/mol)

CC(=O)CC#CCCO + hydrogen peroxide (OO) -> CC(=O)CC#CCO + OCO: ΔH -51.5 kcal/mol
  broken: C-C in CC(=O)CC#CCCO 77.7, O-O in hydrogen peroxide (OO) 50.1
  formed: C-O in CC(=O)CC#CCO 80.6, C-O in OCO 98.7